Geometry, computed (gas phase, Å, at the energy minimum):

17
C8H6O3
C 0.870 -1.627 -1.115
O -2.563 -2.353 -0.575
O 2.099 0.171 -0.257
H -2.248 -0.142 0.752
H 0.515 3.442 1.273
C -0.201 0.164 0.334
C 1.011 -0.373 -0.342
H 1.802 2.214 1.131
C 0.816 2.519 0.786
C -1.362 -0.509 0.251
O -1.017 1.607 1.991
C -0.185 1.455 1.123
H 1.774 -1.978 -1.593
C -1.497 -1.766 -0.515
H -0.412 -3.200 -1.755
C -0.295 -2.281 -1.199
H 0.893 2.656 -0.291

Structure: CC(=O)C1=CC(=O)C=CC1=O